## Conformers (calculated, isolated molecules, atoms numbered as in the SMILES, hydrogens last, from a machine-learned potential, ±0.004 eV)

### C=CC(C=C)C=O

conformer: shape | ΔE (eV)
1: C1-C2-C3-C4 119°; C2-C3-C4-C5 -5°; C2-C3-C6-O7 135° | 0.000
2: C1-C2-C3-C4 101°; C2-C3-C4-C5 108°; C2-C3-C6-O7 111° | 0.016
3: C1-C2-C3-C4 127°; C2-C3-C4-C5 -126°; C2-C3-C6-O7 119° | 0.016
4: C1-C2-C3-C4 -4°; C2-C3-C4-C5 100°; C2-C3-C6-O7 -4° | 0.034
5: C1-C2-C3-C4 99°; C2-C3-C4-C5 126°; C2-C3-C6-O7 9° | 0.081

### C=C[C@@H](C=O)C(=C)C

1: C1-C2-C3-C4 134°; C2-C3-C4-O5 17°; C2-C3-C6-C7 134° | 0.000
2: C1-C2-C3-C4 122°; C2-C3-C4-O5 -134°; C2-C3-C6-C7 -12° | 0.008
3: C1-C2-C3-C4 -25°; C2-C3-C4-O5 120°; C2-C3-C6-C7 -17° | 0.041
4: C1-C2-C3-C4 -146°; C2-C3-C4-O5 143°; C2-C3-C6-C7 110° | 0.048
5: C1-C2-C3-C4 120°; C2-C3-C4-O5 -123°; C2-C3-C6-C7 136° | 0.061

### C=C[C@@H](C=O)C(=O)O

1: C1-C2-C3-C4 99°; C2-C3-C4-O5 120°; C2-C3-C6-O7 -24°; C3-C6-O8-H14 176° | 0.000
2: C1-C2-C3-C4 113°; C2-C3-C4-O5 -111°; C2-C3-C6-O7 -63°; C3-C6-O8-H14 -180° | 0.009
3: C1-C2-C3-C4 -97°; C2-C3-C4-O5 -101°; C2-C3-C6-O7 -78°; C3-C6-O8-H14 -178° | 0.010
4: C1-C2-C3-C4 -19°; C2-C3-C4-O5 107°; C2-C3-C6-O7 73°; C3-C6-O8-H14 -7°; hydrogen bond O8-H···O5 1.77 Å | 0.050
5: C1-C2-C3-C4 17°; C2-C3-C4-O5 -105°; C2-C3-C6-O7 -116°; C3-C6-O8-H14 180° | 0.050

### C=C[C@@H](C=O)C(C)C

1: C1-C2-C3-C4 106°; C2-C3-C4-O5 105°; C2-C3-C6-C7 55° | 0.000
2: C1-C2-C3-C4 114°; C2-C3-C4-O5 131°; C2-C3-C6-C7 72° | 0.018
3: C1-C2-C3-C4 -97°; C2-C3-C4-O5 -105°; C2-C3-C6-C7 -174° | 0.046
4: C1-C2-C3-C4 -28°; C2-C3-C4-O5 135°; C2-C3-C6-C7 -57° | 0.046
5: C1-C2-C3-C4 137°; C2-C3-C4-O5 24°; C2-C3-C6-C7 -60° | 0.073